# Calculated geometry and vibrations (gas phase, Å, at the energy minimum)

## C[Si](C)(C)[C@@H](CN)Cc1ccc([N+](=O)[O-])cc1, C12H20N2O2Si

37
C[Si](C)(C)[C@@H](CN)Cc1ccc([N+](=O)[O-])cc1
C 2.3275 2.6339 1.7841
Si 1.7979 0.8433 1.7833
C 3.2409 -0.2579 1.3441
C 1.1873 0.3760 3.4919
C 0.3418 0.6149 0.5882
C 0.4515 1.4872 -0.6606
N 1.6808 1.1882 -1.4016
C 0.1350 -0.8739 0.2443
C -1.0669 -1.1243 -0.6262
C -0.9241 -1.5463 -1.9475
C -2.0304 -1.7522 -2.7628
C -3.2890 -1.5276 -2.2320
N -4.4659 -1.7412 -3.0807
O -4.2781 -2.1331 -4.2234
O -5.5643 -1.5141 -2.5945
C -3.4738 -1.1101 -0.9214
C -2.3554 -0.9113 -0.1276
H 1.4957 3.2962 2.0309
H 3.1129 2.8019 2.5227
H 2.7162 2.9216 0.8071
H 4.0580 -0.1056 2.0517
H 3.6053 -0.0290 0.3435
H 2.9707 -1.3146 1.3809
H 1.9940 0.4435 4.2237
H 0.8090 -0.6477 3.5184
H 0.3841 1.0369 3.8223
H -0.5494 0.9522 1.1331
H 0.5014 2.5334 -0.3574
H -0.4520 1.3764 -1.2733
H 1.8075 1.8605 -2.1469
H 1.6052 0.2852 -1.8532
H 1.0247 -1.2689 -0.2511
H 0.0247 -1.4424 1.1715
H 0.0662 -1.7281 -2.3447
H -1.9322 -2.0808 -3.7854
H -4.4735 -0.9538 -0.5483
H -2.4834 -0.5884 0.8973

Harmonic vibrations (cm^-1): 21, 34, 40, 55, 68, 97, 107, 147, 152, 158, 169, 182, 192, 198, 212, 228, 238, 247, 272, 305, 363, 366, 402, 419, 496, 528, 564, 614, 641, 649, 677, 683, 699, 702, 715, 760, 767, 773, 816, 847, 852, 853, 864, 866, 872, 880, 886, 947, 982, 996, 997, 1034, 1046, 1112, 1127, 1134, 1154, 1190, 1197, 1232, 1242, 1281, 1284, 1292, 1313, 1329, 1345, 1355, 1365, 1386, 1422, 1446, 1458, 1461, 1465, 1469, 1474, 1482, 1496, 1521, 1534, 1583, 1648, 1654, 1661, 2978, 2998, 3022, 3026, 3027, 3028, 3073, 3075, 3102, 3104, 3105, 3107, 3118, 3127, 3176, 3180, 3232, 3233, 3497, 3578
Zero-point energy: 192.4 kcal/mol
Entropy at 298.15 K (vibrations below 60 cm^-1 counted as 60): 605.3 J/(mol K)
Rotational constants (GHz): 1.081, 0.166, 0.159

## C=C[C@@H](S/C=C/Oc1ccccc1)C1CC1, C14H16OS

32
C=C[C@@H](S/C=C/Oc1ccccc1)C1CC1
C -0.4615 -3.7007 -0.5103
C 0.7607 -3.3539 -0.1087
C 1.5210 -2.1963 -0.6628
S 1.6993 -0.8788 0.6014
C 0.0201 -0.5244 0.9490
C -0.4756 0.6815 0.6684
O -1.7774 0.9835 0.9402
C -2.0911 2.3081 1.1292
C -3.3893 2.6870 0.8057
C -3.7839 4.0020 1.0032
C -2.8891 4.9380 1.5157
C -1.5978 4.5443 1.8400
C -1.1900 3.2254 1.6562
C 2.9118 -2.5781 -1.0934
C 3.1127 -3.0937 -2.4893
C 3.6187 -1.7292 -2.1076
H -0.9745 -3.1434 -1.2833
H -0.9772 -4.5463 -0.0790
H 1.2578 -3.9125 0.6773
H 0.9815 -1.7636 -1.5082
H -0.5928 -1.2745 1.4307
H 0.1049 1.4578 0.1850
H -4.0653 1.9470 0.4035
H -4.7920 4.2980 0.7504
H -3.1989 5.9619 1.6640
H -0.8993 5.2602 2.2494
H -0.1947 2.9149 1.9385
H 3.5198 -3.0227 -0.3160
H 2.2404 -3.1482 -3.1240
H 3.8349 -3.8812 -2.6385
H 3.0831 -0.8699 -2.4836
H 4.6836 -1.5924 -2.0032

Harmonic vibrations (cm^-1): 14, 27, 40, 52, 66, 73, 96, 152, 192, 224, 229, 266, 281, 328, 371, 374, 420, 427, 435, 483, 528, 597, 623, 639, 704, 762, 769, 798, 807, 831, 840, 842, 876, 903, 914, 931, 935, 952, 968, 982, 995, 1000, 1015, 1018, 1044, 1052, 1074, 1099, 1135, 1142, 1146, 1169, 1172, 1189, 1201, 1221, 1236, 1246, 1277, 1284, 1319, 1325, 1331, 1355, 1419, 1462, 1475, 1492, 1518, 1530, 1640, 1643, 1676, 1686, 3050, 3142, 3144, 3149, 3154, 3161, 3176, 3184, 3186, 3194, 3205, 3211, 3216, 3231, 3237, 3244
Zero-point energy: 164.7 kcal/mol
Entropy at 298.15 K (vibrations below 60 cm^-1 counted as 60): 544.0 J/(mol K)
Rotational constants (GHz): 1.198, 0.165, 0.155

## COC[SiH2]Cc1ccc([N+](=O)[O-])cc1, C9H13NO3Si

27
COC[SiH2]Cc1ccc([N+](=O)[O-])cc1
C 0.9155 -3.4700 -0.0676
O 1.5947 -2.2462 -0.2501
C 1.6605 -1.4992 0.9559
Si 2.5506 0.1127 0.5765
C 1.7065 0.9317 -0.8914
C 0.2446 1.1277 -0.6289
C -0.2209 2.2898 -0.0070
C -1.5678 2.4606 0.2780
C -2.4504 1.4482 -0.0641
N -3.8752 1.6192 0.2327
O -4.2212 2.6572 0.7782
O -4.6340 0.7130 -0.0819
C -2.0268 0.2798 -0.6790
C -0.6763 0.1271 -0.9563
H 1.4245 -4.0919 0.6740
H -0.1130 -3.2983 0.2649
H 0.9063 -3.9845 -1.0245
H 2.1827 -2.0683 1.7354
H 0.6497 -1.2931 1.3336
H 2.4569 0.9920 1.7620
H 3.9705 -0.1428 0.2627
H 1.8568 0.2859 -1.7574
H 2.1946 1.8857 -1.0967
H 0.4802 3.0712 0.2543
H -1.9397 3.3547 0.7527
H -2.7479 -0.4820 -0.9301
H -0.3216 -0.7805 -1.4258

Harmonic vibrations (cm^-1): 21, 39, 58, 63, 76, 103, 128, 170, 220, 240, 259, 306, 354, 368, 386, 419, 492, 514, 530, 599, 640, 656, 687, 698, 728, 768, 796, 820, 850, 858, 872, 878, 910, 958, 970, 985, 998, 1036, 1100, 1134, 1142, 1154, 1182, 1184, 1200, 1212, 1241, 1243, 1331, 1334, 1346, 1386, 1448, 1457, 1468, 1488, 1498, 1516, 1533, 1581, 1646, 1652, 2238, 2252, 2970, 2997, 3011, 3050, 3057, 3107, 3137, 3184, 3191, 3232, 3233
Zero-point energy: 130.9 kcal/mol
Entropy at 298.15 K (vibrations below 60 cm^-1 counted as 60): 512.9 J/(mol K)
Rotational constants (GHz): 1.091, 0.311, 0.262

## NCc1cc(=O)cco1, C6H7NO2

16
NCc1cc(=O)cco1
N 0.1406 -2.1463 1.6685
C -0.4592 -1.8221 0.3808
C -0.2089 -0.4239 -0.0944
C 0.4721 -0.0704 -1.1988
C 0.6781 1.3303 -1.5565
O 1.2892 1.6896 -2.5523
C 0.0833 2.2606 -0.5981
C -0.5773 1.8041 0.4740
O -0.7477 0.4907 0.7567
H 1.1425 -2.0107 1.6316
H -0.2152 -1.5271 2.3841
H -0.0810 -2.5105 -0.3720
H -1.5355 -1.9781 0.4581
H 0.8818 -0.8351 -1.8416
H 0.1801 3.3225 -0.7619
H -1.0426 2.4263 1.2218

Harmonic vibrations (cm^-1): 64, 134, 158, 239, 310, 343, 412, 478, 508, 530, 680, 735, 761, 835, 864, 884, 888, 935, 957, 968, 1061, 1110, 1168, 1194, 1247, 1282, 1377, 1384, 1415, 1440, 1485, 1635, 1669, 1685, 1733, 3063, 3122, 3216, 3221, 3240, 3507, 3594
Zero-point energy: 79.4 kcal/mol
Entropy at 298.15 K (vibrations below 60 cm^-1 counted as 60): 370.4 J/(mol K)
Rotational constants (GHz): 3.485, 1.150, 0.914

## C#CCCCOP(=O)(O)O, C5H9O4P

19
C#CCCCOP(=O)(O)O
C 0.6744 -0.0131 -2.5996
C -0.1790 0.4827 -1.9043
C -1.1815 1.0471 -1.0005
C -1.8817 -0.0181 -0.1514
C -0.9166 -0.9051 0.6040
O -0.0530 -0.0842 1.4120
P 1.5169 -0.2432 1.2904
O 1.9545 -1.6027 1.0023
O 2.0252 0.3939 2.6359
O 1.9874 0.8806 0.2922
H 1.4051 -0.4521 -3.2338
H -1.9182 1.5992 -1.5830
H -0.6878 1.7636 -0.3432
H -2.5428 0.4876 0.5522
H -2.4981 -0.6571 -0.7857
H -1.4522 -1.5731 1.2752
H -0.3170 -1.5103 -0.0745
H 2.3527 -0.2872 3.2281
H 1.7117 0.6914 -0.6164

Harmonic vibrations (cm^-1): 38, 64, 115, 132, 151, 182, 211, 280, 319, 357, 376, 403, 450, 479, 496, 523, 575, 656, 668, 759, 812, 861, 925, 942, 952, 1003, 1059, 1078, 1087, 1112, 1133, 1228, 1266, 1318, 1326, 1365, 1394, 1427, 1481, 1488, 1532, 2165, 3053, 3061, 3072, 3100, 3109, 3127, 3454, 3705, 3867
Zero-point energy: 91.1 kcal/mol
Entropy at 298.15 K (vibrations below 60 cm^-1 counted as 60): 437.8 J/(mol K)
Rotational constants (GHz): 1.850, 0.879, 0.749

## c1ccc2c(c1)CCC[C@@H]2NC[C@@H]1NC[C@@H]2NCS[C@H]2N1, C16H24N4S

45
c1ccc2c(c1)CCC[C@@H]2NC[C@@H]1NC[C@@H]2NCS[C@H]2N1
C -1.3499 1.7509 -2.7936
C -1.3608 0.3918 -2.4917
C -1.6060 -0.0157 -1.1896
C -1.8276 0.9100 -0.1653
C -1.8368 2.2750 -0.4730
C -1.5949 2.6753 -1.7901
C -2.0991 3.3253 0.5791
C -2.7963 2.7486 1.8016
C -2.0276 1.5268 2.2789
C -2.0927 0.4046 1.2441
N -1.2267 -0.7402 1.5484
C 0.1950 -0.4309 1.6660
C 1.0033 -1.7305 1.6117
N 2.4186 -1.4461 1.7825
C 3.0867 -0.9350 0.5803
C 2.7910 -1.8431 -0.5994
N 3.2451 -1.3830 -1.8991
C 2.7302 -2.3313 -2.8904
S 1.0557 -2.8162 -2.3158
C 1.2884 -1.9149 -0.7530
N 0.7224 -2.5555 0.4162
H -1.1583 2.0851 -3.8037
H -1.1701 -0.3460 -3.2584
H -1.6164 -1.0692 -0.9466
H -1.6016 3.7333 -2.0226
H -1.1469 3.7667 0.8900
H -2.6855 4.1331 0.1393
H -2.8588 3.4988 2.5902
H -3.8201 2.4631 1.5444
H -2.4186 1.1545 3.2283
H -0.9854 1.8107 2.4471
H -3.1137 0.0071 1.2552
H -1.5493 -1.1637 2.4105
H 0.4632 0.2269 0.8383
H 0.4647 0.0862 2.5923
H 0.7013 -2.3353 2.4699
H 2.8779 -2.3046 2.0586
H 2.7347 0.0742 0.3607
H 4.1548 -0.8717 0.7897
H 3.1418 -2.8588 -0.3597
H 4.2562 -1.3565 -1.9494
H 2.6573 -1.8603 -3.8672
H 3.3318 -3.2413 -2.9658
H 0.9114 -0.9001 -0.9166
H -0.2882 -2.5983 0.3278

Harmonic vibrations (cm^-1): 24, 32, 56, 61, 80, 100, 141, 157, 184, 205, 240, 273, 286, 295, 302, 372, 394, 404, 425, 428, 448, 454, 470, 490, 506, 516, 558, 568, 586, 651, 670, 698, 711, 753, 763, 782, 800, 815, 825, 856, 864, 878, 880, 891, 917, 933, 949, 962, 976, 1004, 1010, 1016, 1020, 1055, 1056, 1061, 1064, 1079, 1113, 1121, 1124, 1135, 1149, 1153, 1164, 1167, 1175, 1201, 1202, 1212, 1221, 1226, 1237, 1249, 1269, 1272, 1304, 1305, 1323, 1325, 1331, 1342, 1351, 1362, 1369, 1379, 1382, 1389, 1395, 1410, 1412, 1438, 1479, 1483, 1484, 1494, 1500, 1503, 1505, 1513, 1517, 1522, 1526, 1625, 1652, 2949, 3002, 3009, 3010, 3014, 3015, 3026, 3028, 3041, 3048, 3072, 3075, 3085, 3088, 3098, 3109, 3165, 3184, 3193, 3205, 3488, 3504, 3519, 3524
Zero-point energy: 248.0 kcal/mol
Entropy at 298.15 K (vibrations below 60 cm^-1 counted as 60): 570.9 J/(mol K)
Rotational constants (GHz): 0.459, 0.208, 0.169